Bonds broken and formed (calculated, isolated molecules, 298.15 K, bond dissociation enthalpies in kcal/mol, ±0.6 kcal/mol):

O=C(Nc1nnon1)Nc1nnsn1 + C -> CC(=O)Nc1nnon1 + Nc1nnsn1
Broken: C-N in O=C(Nc1nnon1)Nc1nnsn1 90.3, C-H in C 104.7
Formed: C-C in CC(=O)Nc1nnon1 91.5, N-H in Nc1nnsn1 99.0
ΔH = 195.0 - 190.5 = 4.5 kcal/mol